Conformers, computed (gas phase, atoms numbered as in the SMILES, hydrogens last, ±0.004 eV)

**C#CCOC(=S)COC(F)(F)F**

| conformer | shape | energy above the lowest (eV) |
| --- | --- | --- |
| 1 | C2-C3-O4-C5 180°; C3-O4-C5-S6 2°; O4-C5-C7-O8 28°; C5-C7-O8-C9 85°; C7-O8-C9-F10 -176° | 0.000 |
| 2 | C2-C3-O4-C5 80°; C3-O4-C5-S6 -1°; O4-C5-C7-O8 -29°; C5-C7-O8-C9 -85°; C7-O8-C9-F10 -65° | 0.007 |
| 3 | C2-C3-O4-C5 78°; C3-O4-C5-S6 4°; O4-C5-C7-O8 28°; C5-C7-O8-C9 85°; C7-O8-C9-F10 -56° | 0.016 |
| 4 | C2-C3-O4-C5 179°; C3-O4-C5-S6 -2°; O4-C5-C7-O8 -40°; C5-C7-O8-C9 161°; C7-O8-C9-F10 -64° | 0.032 |
| 5 | C2-C3-O4-C5 80°; C3-O4-C5-S6 0°; O4-C5-C7-O8 -42°; C5-C7-O8-C9 166°; C7-O8-C9-F10 -63° | 0.035 |

**CC(C)COC(=O)[C@@H](O)C(C)C**

| conformer | shape | energy above the lowest (eV) |
| --- | --- | --- |
| 1 | C1-C2-C4-O5 177°; C2-C4-O5-C6 -83°; C4-O5-C6-O7 -3°; O5-C6-C8-O9 174°; C6-C8-O9-H23 5°; hydrogen bond O9-H···O7 2.04 Å | 0.000 |
| 2 | C1-C2-C4-O5 63°; C2-C4-O5-C6 -174°; C4-O5-C6-O7 0°; O5-C6-C8-O9 178°; C6-C8-O9-H23 1°; hydrogen bond O9-H···O7 2.03 Å | 0.014 |
| 3 | C1-C2-C4-O5 176°; C2-C4-O5-C6 -177°; C4-O5-C6-O7 0°; O5-C6-C8-O9 178°; C6-C8-O9-H23 1°; hydrogen bond O9-H···O7 2.03 Å | 0.021 |
| 4 | C1-C2-C4-O5 177°; C2-C4-O5-C6 -84°; C4-O5-C6-O7 0°; O5-C6-C8-O9 173°; C6-C8-O9-H23 2°; hydrogen bond O9-H···O7 2.01 Å | 0.052 |

**CC(=O)N[C@@H]1CCC[C@H](C2CC2)O1**

| conformer | shape | energy above the lowest (eV) |
| --- | --- | --- |
| 1 | C1-C2-N4-C5 -176°; C2-N4-C5-C6 -83°; C8-C9-C10-C11 157°; N4 on C5 equatorial; C10 on C9 equatorial | 0.000 |
| 2 | C1-C2-N4-C5 17°; C2-N4-C5-C6 -170°; C8-C9-C10-C11 87°; N4 on C5 equatorial; C10 on C9 equatorial | 0.005 |
| 3 | C1-C2-N4-C5 18°; C2-N4-C5-C6 -168°; C8-C9-C10-C11 -84°; N4 on C5 equatorial; C10 on C9 equatorial | 0.012 |
| 4 | C1-C2-N4-C5 -177°; C2-N4-C5-C6 -83°; C8-C9-C10-C11 -85°; N4 on C5 equatorial; C10 on C9 equatorial | 0.019 |
| 5 | C1-C2-N4-C5 -176°; C2-N4-C5-C6 -84°; C8-C9-C10-C11 -44°; N4 on C5 equatorial; C10 on C9 equatorial | 0.067 |

**N#Cc1ccc([C@@H](Br)CCCN)cc1**

| conformer | shape | energy above the lowest (eV) |
| --- | --- | --- |
| 1 | C5-C6-C7-Br8 -70°; C6-C7-C9-C10 63°; C7-C9-C10-C11 -173°; C9-C10-C11-N12 66°; C10-C11-N12-H24 -172° | 0.000 |
| 2 | C5-C6-C7-Br8 106°; C6-C7-C9-C10 58°; C7-C9-C10-C11 53°; C9-C10-C11-N12 50°; C10-C11-N12-H24 63° | 0.001 |
| 3 | C5-C6-C7-Br8 -66°; C6-C7-C9-C10 61°; C7-C9-C10-C11 176°; C9-C10-C11-N12 -65°; C10-C11-N12-H24 171° | 0.013 |
| 4 | C5-C6-C7-Br8 106°; C6-C7-C9-C10 61°; C7-C9-C10-C11 176°; C9-C10-C11-N12 61°; C10-C11-N12-H24 -78° | 0.025 |
| 5 | C5-C6-C7-Br8 109°; C6-C7-C9-C10 68°; C7-C9-C10-C11 -77°; C9-C10-C11-N12 -56°; C10-C11-N12-H24 175° | 0.033 |